Computed enthalpies of isomers of C16H11Cl (gas phase, 298.15 K, from a machine-learned potential, ±0.7 kcal/mol):

isomer,relative enthalpy (kcal/mol)
Clc1cccc2ccc(-c3ccccc3)cc12,0.0
1-(4-chlorophenyl)naphthalene (Clc1ccc(-c2cccc3ccccc23)cc1),1.5
Clc1ccc2cccc(-c3ccccc3)c2c1,1.8